# Electron affinities of radicals, calculated (isolated molecules, 298.15 K, machine-learned potential, ±0.03 eV)

radical                   anion                      electron affinity (eV)
[NH]c1ccc(C2C=CC2)cc1     [NH-]c1ccc(C2C=CC2)cc1     1.611
O=C1[C](Oc2ccccc2)CCC1Cl  O=C1[C-](Oc2ccccc2)CCC1Cl  2.205
O=C1[C](Cl)CCC1Oc1ccccc1  O=C1[C-](Cl)CCC1Oc1ccccc1  2.369